Geometry and vibrations, calculated (gas phase, Å, at the energy minimum)

C=C[C@H](COC)O/C=C/CCl, C8H13ClO2

24
C=C[C@H](COC)O/C=C/CCl
C -2.6392 0.0107 -0.3450
C -1.7204 0.6369 0.3842
C -0.2408 0.5665 0.1368
C 0.2709 1.8986 -0.3675
O 1.6702 1.9210 -0.2587
C 2.2107 3.0982 -0.8122
O 0.1074 -0.3971 -0.8484
C 0.2167 -1.6839 -0.4529
C -0.1192 -2.2204 0.7236
C 0.0902 -3.6659 0.9718
Cl 1.3561 -3.9485 2.2289
H -3.6909 0.1220 -0.1272
H -2.3565 -0.6308 -1.1672
H -2.0187 1.2729 1.2101
H 0.2901 0.3313 1.0649
H -0.0468 2.0238 -1.4093
H -0.1736 2.7075 0.2256
H 1.9897 3.1677 -1.8814
H 3.2862 3.0590 -0.6699
H 1.8136 3.9881 -0.3136
H 0.6317 -2.2885 -1.2487
H -0.5536 -1.6329 1.5191
H 0.4265 -4.1843 0.0788
H -0.8003 -4.1519 1.3583

Harmonic vibrations (cm^-1): 35, 54, 70, 84, 98, 110, 154, 207, 233, 244, 298, 314, 336, 376, 401, 477, 608, 666, 686, 720, 826, 864, 912, 952, 958, 967, 1012, 1017, 1029, 1120, 1128, 1150, 1178, 1190, 1195, 1233, 1251, 1278, 1286, 1305, 1326, 1336, 1378, 1393, 1430, 1450, 1480, 1494, 1501, 1504, 1520, 1694, 1707, 2984, 2996, 3023, 3037, 3052, 3090, 3145, 3151, 3153, 3164, 3187, 3206, 3252
Zero-point energy: 125.3 kcal/mol
Entropy at 298.15 K (vibrations below 60 cm^-1 counted as 60): 481.4 J/(mol K)
Rotational constants (GHz): 1.300, 0.409, 0.338

C=C[C@H](COC)O/C=C\CCl, C8H13ClO2

24
C=C[C@H](COC)O/C=C\CCl
C 1.7190 -1.2610 -0.9487
C 1.4899 -0.8299 0.2900
C 0.4446 0.1801 0.6553
C -0.6449 -0.4209 1.5259
O -0.0406 -0.8859 2.7068
C -0.9805 -1.4952 3.5627
O -0.2279 0.7037 -0.4825
C 0.4700 1.6315 -1.1842
C 0.1096 2.0011 -2.4141
C -1.0349 1.3896 -3.1307
Cl -0.4610 0.1928 -4.3585
H 2.4802 -2.0039 -1.1368
H 1.1616 -0.8902 -1.7975
H 2.0550 -1.2202 1.1267
H 0.9084 1.0026 1.2120
H -1.1298 -1.2398 0.9825
H -1.3970 0.3447 1.7456
H -0.4449 -1.8279 4.4465
H -1.4505 -2.3559 3.0787
H -1.7608 -0.7875 3.8576
H 1.3259 2.0617 -0.6776
H 0.7023 2.7519 -2.9141
H -1.6815 0.8396 -2.4570
H -1.6121 2.1190 -3.6885

Harmonic vibrations (cm^-1): 24, 30, 58, 83, 100, 113, 135, 197, 228, 244, 277, 306, 338, 383, 475, 512, 585, 685, 692, 719, 781, 853, 935, 944, 960, 974, 1014, 1022, 1056, 1075, 1120, 1144, 1176, 1187, 1192, 1223, 1243, 1250, 1275, 1299, 1312, 1341, 1379, 1422, 1439, 1459, 1483, 1498, 1501, 1513, 1530, 1692, 1716, 2992, 3000, 3007, 3041, 3058, 3109, 3145, 3153, 3166, 3176, 3182, 3216, 3247
Zero-point energy: 125.3 kcal/mol
Entropy at 298.15 K (vibrations below 60 cm^-1 counted as 60): 482.1 J/(mol K)
Rotational constants (GHz): 1.877, 0.371, 0.358

C=C[C@H](COC)O/C=C/N, C7H13NO2

23
C=C[C@H](COC)O/C=C/N
C 1.8629 -0.4462 1.6533
C 0.8681 -1.0826 1.0393
C -0.0819 -0.4297 0.0772
C 0.1086 -0.9508 -1.3372
O -0.0916 -2.3435 -1.3228
C 0.0546 -2.8971 -2.6098
O 0.1034 0.9733 -0.0108
C -0.5055 1.6744 1.0042
C -1.0289 2.8781 0.7737
N -1.7060 3.6562 1.7304
H 2.5273 -0.9711 2.3238
H 2.0334 0.6091 1.4926
H 0.7083 -2.1418 1.1954
H -1.1121 -0.6466 0.3818
H 1.1207 -0.7031 -1.6776
H -0.6114 -0.4596 -2.0007
H -0.6766 -2.4742 -3.3052
H 1.0590 -2.7164 -3.0038
H -0.1096 -3.9670 -2.5238
H -0.5025 1.2046 1.9818
H -0.9977 3.2899 -0.2252
H -1.5789 3.3153 2.6713
H -1.4435 4.6287 1.6921

Harmonic vibrations (cm^-1): 32, 59, 83, 91, 120, 140, 182, 233, 249, 279, 320, 329, 356, 387, 489, 546, 668, 696, 746, 817, 848, 922, 950, 995, 1018, 1026, 1065, 1075, 1132, 1144, 1184, 1190, 1200, 1236, 1243, 1253, 1311, 1319, 1338, 1372, 1385, 1424, 1449, 1482, 1500, 1513, 1529, 1657, 1691, 1744, 2991, 2999, 3008, 3041, 3055, 3142, 3153, 3154, 3182, 3198, 3247, 3537, 3633
Zero-point energy: 123.5 kcal/mol
Entropy at 298.15 K (vibrations below 60 cm^-1 counted as 60): 458.0 J/(mol K)
Rotational constants (GHz): 2.441, 0.577, 0.490